# Enthalpies of isomers (calculated, isolated molecules, 298.15 K)

## C13H18ClFN2OS2 (±1.3 kJ/mol)

| isomer | ΔH relative to the lowest isomer listed (kJ/mol) |
| --- | --- |
| C[C@@H](S)c1c(O[C@@H]2C[C@@H](F)NCN2)ccc(S)c1CCl | 0 |
| C[C@@H](S)c1c(O[C@@H]2C[C@H](F)NCN2)ccc(S)c1CCl | 4 |
| C[C@@H](S)c1c(O[C@H]2C[C@H](F)NCN2)ccc(S)c1CCl | 6 |
| C[C@@H](S)c1c(O[C@H]2C[C@@H](F)NCN2)ccc(S)c1CCl | 21 |

## C20H29N3O (±4 kJ/mol)

| isomer | ΔH relative to the lowest isomer listed (kJ/mol) |
| --- | --- |
| N[C@@]12CCCCC[C@@H]1[C@H]1NCCC[C@H]1[C@@H]2C(=O)Nc1ccccc1 | 0 |
| C[C@@H]1CCCC[C@@H](Cc2ccccc2)[C@@H](CNc2ncc[nH]2)[C@@H]1O | 88 |
| OC[C@@]1(/N=C/[C@@H]2CCCc3ccccc32)C[C@H]2NCCC[C@@H]2CN1 | 90 |
| C=Cc1ccccc1[C@@H](CNC(C)=O)N[C@H]1CC[C@@H]2CNC[C@@H]2C1 | 96 |
| C#C[C@@H]1CCC[C@@]2(CC[C@H]3N[C@H](C#N)[C@H]4CCC[C@H]4N3)OCC[C@@H]12 | 274 |

## C8H11F3 (±0.9 kJ/mol)

| isomer | ΔH relative to the lowest isomer listed (kJ/mol) |
| --- | --- |
| CC[C@@H]1C[C@@H]1/C=C/C(F)(F)F | 0 |
| CC[C@@H]1C[C@H]1/C=C/C(F)(F)F | 2 |
| CC[C@@H]1C[C@H]1/C=C\C(F)(F)F | 3 |
| CC[C@@H]1C[C@@H]1/C=C\C(F)(F)F | 11 |